Effects of one substituent, computed (isolated molecules, 298.15 K, ±0.02 eV)

Addition of methanol to the carbonyl group with CO

| substituent | molecule | product | reaction enthalpy (eV) |
| --- | --- | --- | --- |
| H | CC(C=O)C(N)=O | COC(O)C(C)C(N)=O | -0.652 |
| fluoromethyl | NC(=O)C(C=O)CCF | COC(O)C(CCF)C(N)=O | -0.618 |
| silyl | NC(=O)C(C=O)C[SiH3] | COC(O)C(C[SiH3])C(N)=O | -0.610 |
| vinyl | C=CCC(C=O)C(N)=O | C=CCC(C(N)=O)C(O)OC | -0.601 |
| 2-hydroxyethyl | NC(=O)C(C=O)CCCO | COC(O)C(CCCO)C(N)=O | -0.553 |

Bond dissociation enthalpy

| substituent | molecule | product | bond dissociation enthalpy (eV) |
| --- | --- | --- | --- |
| nitro | NCC#CC[N+](=O)[O-] | NCC#C[CH][N+](=O)[O-] + [H] | 3.739 |
| acetoxy | CC(=O)OCC#CCN | CC(=O)O[CH]C#CCN + [H] | 3.794 |
| aminomethyl | NCC#CCCN | NCC#C[CH]CN + [H] | 3.884 |
| H | CC#CCN | [CH2]C#CCN + [H] | 3.940 |
| trifluoromethyl | NCC#CCC(F)(F)F | NCC#C[CH]C(F)(F)F + [H] | 3.963 |

Proton affinity

| substituent | molecule | product | proton affinity (eV) |
| --- | --- | --- | --- |
| formyl | CSc1cncc(C=O)c1 | CSc1c[nH+]cc(C=O)c1 | 9.463 |
| methyl | CSc1cncc(C)c1 | CSc1c[nH+]cc(C)c1 | 9.878 |
| methoxy | COc1cncc(SC)c1 | COc1c[nH+]cc(SC)c1 | 9.879 |
| benzyl | CSc1cncc(Cc2ccccc2)c1 | CSc1c[nH+]cc(Cc2ccccc2)c1 | 9.967 |
| aminomethyl | CSc1cncc(CN)c1 | CSc1c[nH+]cc(CN)c1 | 9.975 |